Molecules in contact, calculated (isolated molecules, best geometry found, against the relaxed molecules far apart, ±0.4 kJ/mol)

| pair | energy gained on contact (kJ/mol) |
| --- | --- |
| N#C[C@@H](O)CCl with benzene (c1ccccc1) | 24.5 |